Calculated bonds broken and formed (gas phase, 298.15 K, bond dissociation enthalpies in kcal/mol, ±0.5 kcal/mol):

C=CC(=C)C(C)=O + hydrogen peroxide, OO -> C=C(O)C(C)=O + vinyl alcohol, C=CO
Broken: C-C in C=CC(=C)C(C)=O 110.9, O-O in hydrogen peroxide, OO 50.1
Formed: C-O in C=C(O)C(C)=O 112.9, C-O in vinyl alcohol, C=CO 109.7
ΔH = 161.0 - 222.6 = -61.6 kcal/mol